**Conformers, computed (isolated molecules, atoms numbered as in the SMILES, hydrogens last, from a machine-learned potential, ±0.4 kJ/mol)**

CC(=O)C[C@@H]1C(=O)OC[C@@H]1c1ccc(C)cc1

conformer  shape                                                      energy above the lowest (kJ/mol)
1          C1-C2-C4-C5 -169°; C2-C4-C5-C6 -175°; C9-C10-C11-C12 -37°  0.0
2          C1-C2-C4-C5 133°; C2-C4-C5-C6 -73°; C9-C10-C11-C12 144°    9.4
3          C1-C2-C4-C5 135°; C2-C4-C5-C6 -73°; C9-C10-C11-C12 -38°    9.5
4          C1-C2-C4-C5 170°; C2-C4-C5-C6 56°; C9-C10-C11-C12 -32°     13.4
5          C1-C2-C4-C5 -145°; C2-C4-C5-C6 -159°; C9-C10-C11-C12 168°  14.0

CC(=O)C[C@@H]1C(=O)OC[C@H]1c1ccc(C)cc1

conformer  shape                                                     energy above the lowest (kJ/mol)
1          C1-C2-C4-C5 -169°; C2-C4-C5-C6 55°; C9-C10-C11-C12 -122°  0.0
2          C1-C2-C4-C5 -176°; C2-C4-C5-C6 56°; C9-C10-C11-C12 57°    0.0
3          C1-C2-C4-C5 -172°; C2-C4-C5-C6 55°; C9-C10-C11-C12 60°    0.1
4          C1-C2-C4-C5 135°; C2-C4-C5-C6 -76°; C9-C10-C11-C12 107°   1.8
5          C1-C2-C4-C5 61°; C2-C4-C5-C6 -180°; C9-C10-C11-C12 -130°  2.4